Electron affinities of radicals (calculated, isolated molecules, 298.15 K, machine-learned potential, ±0.5 kcal/mol)

| radical | anion | electron affinity (kcal/mol) |
| --- | --- | --- |
| CP(C)[CH]C(=O)O | CP(C)[CH-]C(=O)O | 48.4 |
| CP(C)CC([O])=O | CP(C)CC(=O)[O-] | 81.4 |
| [CH2]S(=O)(=O)CC(=O)O | [CH2-]S(=O)(=O)CC(=O)O | 69.0 |
| CS(=O)(=O)[CH]C(=O)O | CS(=O)(=O)[CH-]C(=O)O | 78.7 |
| CS(=O)(=O)CC([O])=O | CS(=O)(=O)CC(=O)[O-] | 97.9 |